Reaction enthalpies from bond strengths, computed (isolated molecules, 298.15 K, bond dissociation enthalpies in kcal/mol, machine-learned potential, ±0.5 kcal/mol)

C=CC1CC(SC)CO1 + ClCl (chlorine) -> Cl (hydrogen chloride) + C=CC1CC(SC)C(Cl)O1: ΔH -33.4 kcal/mol
  broken: H-C in C=CC1CC(SC)CO1 92.0, Cl-Cl in ClCl (chlorine) 57.8
  formed: H-Cl in Cl (hydrogen chloride) 103.0, C-Cl in C=CC1CC(SC)C(Cl)O1 80.2